Computed reaction energies (gas phase, 298.15 K, machine-learned potential, ±0.02 eV):

reaction: reaction enthalpy (eV)
SC1C=CCOO1 + hydrogen chloride, Cl → SC1OOCCC1Cl: -0.641
[SiH3]C1C=CCOO1 + hydrogen bromide, Br → [SiH3]C1CC(Br)COO1: -0.767
C#CC(=C)C1CC1 + water, O → C#CC(CO)C1CC1: -0.296
C#CC(=CCC)C1CC1 + hydrogen, [H][H] → C#CC(=CCC)C(C)C: -1.666
C=C(B(O)O)C1CC1 + hydrogen bromide, Br → OB(O)C(CBr)C1CC1: -0.652
C=C(Br)C1CC1 + chlorine, ClCl → C=C(Br)C1CC1Cl + hydrogen chloride, Cl: -1.199
C=C(C#N)C1CC1 + water, O → N#CC(CO)C1CC1: -0.336
C=C(C(C)=O)C1CC1 + bromine, BrBr → CC(=O)C(Br)(CBr)C1CC1: -1.111
C=C(C)C(=C)C1CC1 + methane, C → isoprene, C=CC(=C)C + methylcyclopropane, CC1CC1: 0.205
C=C(C1CC1)C(C)(C)C + hydrogen, [H][H] → CC(C1CC1)C(C)(C)C: -1.233
C=C(C1CC1)C1CC1 + hydrogen, [H][H] → CC(C1CC1)C1CC1: -1.245
C=C(C1CC1)C1CO1 + methane, C → vinyloxirane, C=CC1CO1 + methylcyclopropane, CC1CC1: 0.246